**Computed tautomeric equilibria (isolated molecules, 298.15 K, from a machine-learned potential, ±1.9 kJ/mol)**

tautomer A	tautomer B	ΔH (A to B) (kJ/mol)	ΔG (A to B) (kJ/mol)
O=C(O)C1C=CC=CC1=O	O=C(O)c1ccccc1O	-112.0	-109.3
O=C(O)C1C=CC=CC1=O	O=C(O)C1=CC=CCC1=O	-16.0	-17.1
O=C1C=CC=CC1C1CCC1	O=C1CC=CC=C1C1CCC1	-6.9	-7.7
O=C1C=CC=CC1C1CCC1	Oc1ccccc1C1CCC1	-80.0	-78.2
O=C1C=CC=CC1CCO	O=C1CC=CC=C1CCO	-8.1	-11.2
O=C1C=CC=CC1CCO	OCCc1ccccc1O	-86.5	-86.4
O=C1C=CC=CC1CO	O=C1CC=CC=C1CO	-6.2	-8.4
O=C1C=CC=CC1CO	OCc1ccccc1O	-83.1	-80.9
O=C1C=CC=CC1OC(F)(F)F	Oc1ccccc1OC(F)(F)F	-98.8	-95.8
O=C1C=CC=CC1OC(F)(F)F	O=C1CC=CC=C1OC(F)(F)F	-11.7	-12.8
O=C1C=CC=CC1Oc1ccccc1	Oc1ccccc1Oc1ccccc1	-105.1	-104.4
O=C1C=CC=CC1Oc1ccccc1	O=C1CC=CC=C1Oc1ccccc1	-20.3	-22.9
O=C1C=CC=CC1S	OC1=CCC=CC1=S	-15.7	-12.0
O=C1C=CC=CC1S	O=C1CCC=CC1=S	12.1	12.9
O=C1C=CC=CC1S	OC1=CC=CCC1=S	-4.7	-2.8
O=C1C=CC=CC1S	Oc1ccccc1S	-94.4	-91.6
O=C1C=CC=CC1[SiH3]	Oc1ccccc1[SiH3]	-68.6	-67.4
O=C1C=CC=CC1[SiH3]	O=C1CC=CC=C1[SiH3]	4.0	2.2
O=C1C=CC=CC1c1ccc(F)cc1	Oc1ccccc1-c1ccc(F)cc1	-94.2	-92.2
O=C1C=CC=CC1c1ccc(F)cc1	O=C1CC=CC=C1c1ccc(F)cc1	-15.4	-16.7
O=CC1C=CC=CC1=O	O=Cc1ccccc1O	-122.1	-116.2
O=CC1C=CC=CC1=O	O=CC1=CC=CCC1=O	-13.8	-15.2
C#CC1CC=CC(=O)C1	C#CC1C=CC=C(O)C1	46.0	46.3
C#CC1CC=CC(=O)C1	C#CC1C=C(O)C=CC1	52.4	52.5
C#CC1CC=CC(=O)C1	C#CC1C=CCC(=O)C1	17.3	15.9
C#CC1CC=CC(=O)C1	C#CC1C=CCC(O)=C1	52.4	51.5
C#CCC1CC=CC(=O)C1	C#CCC1C=CCC(O)=C1	47.6	46.6
C#CCC1CC=CC(=O)C1	C#CCC1C=C(O)C=CC1	52.1	52.0
C#CCC1CC=CC(=O)C1	C#CCC1C=CCC(=O)C1	15.1	13.5
C#CCC1CC=CC(=O)C1	C#CCC1C=CC=C(O)C1	44.2	44.6